# Bonds broken and formed (calculated, gas phase, 298.15 K, bond dissociation enthalpies in kJ/mol, ±2 kJ/mol)

CC(=O)C=CC=N[SiH3] + C (methane) → CC=N[SiH3] + C=CC(C)=O; broken C-C in CC(=O)C=CC=N[SiH3] 411, C-H in C (methane) 438; formed C-C in CC=N[SiH3] 361, C-H in C=CC(C)=O 463; ΔH 849 - 824 = 25 kJ/mol

CC(C)(C)CNS(=O)(=O)c1cccc(C#N)c1 + O (water) → CO (methanol) + CC(C)CNS(=O)(=O)c1cccc(C#N)c1; broken C-C in CC(C)(C)CNS(=O)(=O)c1cccc(C#N)c1 369, O-H in O (water) 496; formed C-O in CO (methanol) 384, C-H in CC(C)CNS(=O)(=O)c1cccc(C#N)c1 407; ΔH 865 - 791 = 74 kJ/mol